## Bonds broken and formed (calculated, gas phase, 298.15 K, bond dissociation enthalpies in kJ/mol, ±1.9 kJ/mol)

glyoxal (O=CC=O) + chlorine (ClCl) → O=CC(=O)Cl + hydrogen chloride (Cl)
Broken: C-H in glyoxal (O=CC=O) 367, Cl-Cl in chlorine (ClCl) 242
Formed: C-Cl in O=CC(=O)Cl 332, H-Cl in hydrogen chloride (Cl) 431
ΔH = 609 - 763 = -154 kJ/mol

NCC(=O)C=O + water (O) → hydroxylamine (NO) + CC(=O)C=O
Broken: N-C in NCC(=O)C=O 329, O-H in water (O) 496
Formed: N-O in hydroxylamine (NO) 266, C-H in CC(=O)C=O 398
ΔH = 825 - 664 = 161 kJ/mol

CSCC(N)CC1CC1 + hydrogen ([H][H]) → methanethiol (CS) + CC(N)CC1CC1
Broken: S-C in CSCC(N)CC1CC1 312, H-H in hydrogen ([H][H]) 435
Formed: S-H in methanethiol (CS) 360, C-H in CC(N)CC1CC1 429
ΔH = 747 - 789 = -42 kJ/mol

O=CN1C=CNC=C1 + bromine (BrBr) → O=CBr + BrN1C=CNC=C1
Broken: C-N in O=CN1C=CNC=C1 259, Br-Br in bromine (BrBr) 192
Formed: C-Br in O=CBr 283, N-Br in BrN1C=CNC=C1 95
ΔH = 451 - 378 = 73 kJ/mol